Heats of reaction, calculated (gas phase, 298.15 K, ±0.5 to 1.1 kcal/mol):

reaction: reaction enthalpy (kcal/mol); Gibbs energy of reaction (kcal/mol)
- NCCC#CCCc1ccccc1 + chlorine (ClCl) -> NCCC#CCCc1cccc(Cl)c1 + hydrogen chloride (Cl): -29.7; -28.9
- NCCC#CCCc1ccccc1 + hydrogen ([H][H]) -> NCCC=CCCc1ccccc1: -38.5; -29.4
- NCCC#CCCc1ccccc1 + nitric acid (O[N+](=O)[O-]) -> NCCC#CCCc1ccccc1[N+](=O)[O-] + water (O): -28.2; -26.3
- NCCC#CCCc1ccccc1 + chlorine (ClCl) -> NC(Cl)CC#CCCc1ccccc1 + hydrogen chloride (Cl): -36.4; -35.3
- CC1C=CCCC1 + bromine (BrBr) -> CC1CCCC(Br)C1Br: -31.6; -19.7
- CC1C=CCCC1 + hydrogen chloride (Cl) -> CC1CCCC(Cl)C1: -17.1; -6.1
- CC1C=CCCC1 + hydrogen chloride (Cl) -> CC1CCCCC1Cl: -16.9; -5.8
- CC1C=CCCC1 + hydrogen bromide (Br) -> CC1CCCC(Br)C1: -19.0; -8.0
- C#CCC(N)CC(C)=O + chlorine (ClCl) -> C#CCC(N)(Cl)CC(C)=O + hydrogen chloride (Cl): -34.6; -33.3
- C#CCC(N)CC(C)=O + methanol (CO) -> C#CCC(N)CC(C)(O)OC: -10.1; 4.1
- C#CCC(N)CC(C)=O + chlorine (ClCl) -> C#CC(Cl)C(N)CC(C)=O + hydrogen chloride (Cl): -27.2; -26.4
- C#CCC(N)CC(C)=O + methane (C) -> acetylene (C#C) + CCC(N)CC(C)=O: 8.0; 7.9
- N#CCOC(F)(F)F + methane (C) -> acetonitrile (CC#N) + COC(F)(F)F: -5.4; -6.8
- N#CCOC(F)(F)F + water (O) -> NC(=O)COC(F)(F)F: -24.6; -13.5
- N#CCOC(F)(F)F + methane (C) -> hydrogen cyanide (C#N) + CCOC(F)(F)F: -0.6; -1.2
- N#CCOC(F)(F)F + chlorine (ClCl) -> N#CC(Cl)OC(F)(F)F + hydrogen chloride (Cl): -22.7; -22.1
- CCCN=CCC(N)=O + hydrogen ([H][H]) -> CCCNCCC(N)=O: -20.5; -11.9
- CCCN=CCC(N)=O + chlorine (ClCl) -> CCC(Cl)N=CCC(N)=O + hydrogen chloride (Cl): -30.5; -29.9
- CCCN=CCC(N)=O + chlorine (ClCl) -> CCCN=CC(Cl)C(N)=O + hydrogen chloride (Cl): -24.9; -24.8
- CCCN=CCC(N)=O + water (O) -> CCCN=CCC(=O)O + ammonia (N): 1.6; 1.8
- O=C(C=CCCO)Cc1ccccc1 + water (O) -> O=C(Cc1ccccc1)C(O)CCCO: -9.6; 2.1
- O=C(C=CCCO)Cc1ccccc1 + chlorine (ClCl) -> O=C(C=CCCO)Cc1cccc(Cl)c1 + hydrogen chloride (Cl): -29.2; -28.4
- O=C(C=CCCO)Cc1ccccc1 + bromine (BrBr) -> O=C(Cc1ccccc1)C(Br)C(Br)CCO: -24.4; -12.1
- O=C(C=CCCO)Cc1ccccc1 -> O=CCC=CC(=O)Cc1ccccc1 + hydrogen ([H][H]): 18.4; 9.4
- O=C(c1nnn[nH]1)N(C#CCCOC(F)(F)F)c1nnon1 + water (O) -> FC(F)(F)OCCC#CNc1nnon1 + O=C(O)c1nnn[nH]1: -7.5; -10.7
- O=C(c1nnn[nH]1)N(C#CCCOC(F)(F)F)c1nnon1 + hydrogen ([H][H]) -> O=C(c1nnn[nH]1)N(C=CCCOC(F)(F)F)c1nnon1: -52.0; -42.7
- O=C(c1nnn[nH]1)N(C#CCCOC(F)(F)F)c1nnon1 + methane (C) -> CC#CN(C(=O)c1nnn[nH]1)c1nnon1 + CCOC(F)(F)F: -0.3; -4.9
- O=C(c1nnn[nH]1)N(C#CCCOC(F)(F)F)c1nnon1 + methane (C) -> CCC#CN(C(=O)c1nnn[nH]1)c1nnon1 + COC(F)(F)F: 4.9; 1.2
- CO[SiH2]C1CCC1 + hydrogen ([H][H]) -> CCC(C)[SiH2]OC: -34.6; -27.5
- CO[SiH2]C1CCC1 + chlorine (ClCl) -> CO[SiH2]C1CC(Cl)C1 + hydrogen chloride (Cl): -32.8; -32.2
- CO[SiH2]C1CCC1 + hydrogen ([H][H]) -> CCCC[SiH2]OC: -36.1; -29.0
- CO[SiH2]C1CCC1 + chlorine (ClCl) -> CO[SiH2]C1(Cl)CCC1 + hydrogen chloride (Cl): -32.8; -32.0
- CC#CC(CC(F)F)C(=O)O + methanol (CO) -> CC#CC(CC(F)F)C(=O)OC + water (O): -5.4; -4.2
- CC#CC(CC(F)F)C(=O)O + methane (C) -> CC#CC + O=C(O)CCC(F)F: 0.0; -1.4
- CC#CC(CC(F)F)C(=O)O + chlorine (ClCl) -> O=C(O)C(C#CCCl)CC(F)F + hydrogen chloride (Cl): -23.1; -22.0
- CC#CC(CC(F)F)C(=O)O + methylamine (CN) -> CC#CC(CC(F)F)C(=O)NC + water (O): -9.5; -8.7
- CS(=O)(=O)COCF + chlorine (ClCl) -> CS(=O)(=O)COC(F)Cl + hydrogen chloride (Cl): -29.1; -28.3
- CS(=O)(=O)COCF + chlorine (ClCl) -> O=S(=O)(CCl)COCF + hydrogen chloride (Cl): -20.4; -19.5